**Geometry (calculated, gas phase, Å, at the energy minimum)**

37
C15H20OS
H 1.2419 -0.6611 3.1141
H 1.1054 -0.2041 -1.0301
H -1.6142 -0.2580 2.1757
C 1.7643 1.3680 1.0277
H 2.7995 1.4234 0.6992
H 0.4423 -0.9282 -3.0050
H 0.9227 -2.4717 -0.0977
C 0.2032 1.9919 -4.9275
H 2.0468 -0.7717 1.0626
H -1.4052 0.7163 0.4263
C -0.4310 1.0949 -2.8687
C 0.5337 -0.1449 2.4611
C -1.1076 1.1362 -1.5693
C 0.5195 1.3168 2.8982
H -1.9702 1.7929 -1.5381
C -0.8097 -0.8411 2.6300
H -1.0261 -0.8576 3.7013
S 0.8916 0.4271 -4.9662
C 0.0267 -1.8781 -0.3049
H -1.3183 -3.3987 0.3310
C -0.4748 2.2093 -3.7654
C 0.2820 0.0538 -3.4146
H 1.1500 1.9866 0.3642
C -0.7698 0.5170 -0.4276
H 0.5466 1.4533 3.9772
H -1.6644 -2.8059 2.5994
C -0.8617 -2.2687 2.0910
C -1.1118 -2.3579 0.5893
H -0.2582 -2.0907 -1.3381
H -2.0205 -1.7989 0.3480
C 0.4062 -0.3909 -0.2085
H 0.3379 2.6658 -5.7561
O 1.6987 1.8754 2.3523
C 1.2097 -0.0714 1.0623
H -0.3675 1.8277 2.4977
H 0.0670 -2.7896 2.3445
H -0.9844 3.1330 -3.5354

Structure: C(=C/[C@@H]1CCCC[C@@H]2COC[C@@H]21)/c1ccsc1

37
C15H20OS
H -0.7530 -4.0944 4.5860
H 0.0199 2.4352 1.7241
C 0.7882 -2.0174 2.4194
C 0.5836 -0.0164 -0.0050
C 0.4127 -2.4370 3.7340
C -0.0622 1.3554 -0.1996
H -0.4120 -1.0259 -2.4671
C -0.3340 -3.5778 3.7397
C -1.2666 1.3238 -1.1552
H -1.7939 1.4183 -3.2238
H 1.1201 -1.0628 -3.3023
H 0.4807 -2.8615 0.4062
S -0.5786 -4.1744 2.1556
H -3.1665 1.7884 -0.1750
H 0.6840 -1.8968 4.6287
C -2.2664 2.3091 -0.5154
H 2.2185 0.0979 -1.3918
H 0.2246 0.8555 -4.2282
O -1.6076 2.9035 0.5963
H -1.6957 0.3200 -1.1151
H -0.7619 2.7279 -2.6932
C -0.6851 1.9363 1.0639
H 1.2032 1.5024 -2.9406
C -0.9255 1.6510 -2.6027
C 0.3059 0.9119 -3.1419
H 0.6825 2.0679 -0.5713
C 0.3134 -2.8887 1.4693
H 2.2417 0.8544 1.1410
C 0.5370 -0.4935 -2.5763
H 2.3349 -0.6112 2.9613
C 1.3178 -0.5109 -1.2593
H -2.5615 3.1098 -1.1919
C 1.5410 0.0239 1.1489
H -0.2213 -0.7190 0.2304
C 1.6097 -0.8252 2.1839
H -1.1992 1.1463 1.6293
H 1.6718 -1.5259 -1.0624

Structure: C(=C/[C@@H]1CCCC[C@@H]2COC[C@H]21)/c1ccsc1

37
C15H20OS
H 0.0204 -1.6556 -1.8510
C 0.0692 0.3486 0.0730
O -1.4987 -2.8342 -1.0740
C 1.3677 0.1453 -0.6476
H 1.9107 -0.7594 -0.3875
C -0.7765 0.5315 2.5388
C -0.7758 -0.8692 3.1590
S 0.3369 4.5388 -2.3013
C -0.9563 -1.5563 -1.3632
C 1.9211 0.9389 -1.5743
H 0.6421 -2.0546 1.1137
C 0.3554 0.7616 1.5311
H -0.4725 1.1616 -0.4154
H -0.6545 1.2488 3.3522
H 2.8502 0.6113 -2.0278
H 0.6468 3.2215 -0.2789
C -0.4340 -2.0672 0.9177
H 0.6420 1.8154 1.5313
C -0.7811 -3.3015 0.0613
H 0.8532 4.3051 -4.6733
H 0.1290 -3.8156 -0.2654
H -2.2531 -1.9610 2.0241
H -1.7475 0.7505 2.0867
H 1.2386 0.2200 1.8832
C -0.8274 -0.8923 0.0021
C 1.4734 2.5768 -3.4657
H 0.2311 -1.0611 3.5426
C -1.1827 -2.0222 2.2443
C 0.7988 3.2000 -1.3445
H -1.8351 -0.5862 0.2918
H -1.4385 -0.8717 4.0269
C 1.3921 2.2088 -2.0865
H -1.0294 -2.9603 2.7841
H 1.9051 1.9415 -4.2248
H -1.6372 -1.0447 -2.0400
H -1.4176 -4.0149 0.5821
C 0.9338 3.8020 -3.7250

Structure: C(=C/[C@@H]1CCCC[C@H]2COC[C@@H]21)/c1ccsc1

37
C15H20OS
H 0.3963 -1.5639 1.6460
C 2.7380 -0.9984 -1.0421
H 0.8062 2.2113 -1.1775
H -2.9990 -1.0820 2.8706
H -1.0386 0.9039 -2.1553
H -0.2048 2.7171 0.1572
C -2.5567 1.3931 -0.7298
H 3.8503 0.1278 0.4384
C 2.8532 -0.0080 0.0356
H -2.1060 -1.9355 1.5920
C -0.0301 1.8981 -0.5482
H 0.9580 -0.5524 2.9926
S 3.1565 -3.0988 -2.4584
H 1.5011 -2.1353 -3.9666
H 4.2148 -2.4771 -0.3554
O -0.9808 -1.1594 3.1380
H -2.4121 1.0342 1.9773
C -1.9070 0.2186 1.4562
H 1.2469 -0.0578 -2.3904
C 1.8603 0.7176 0.5678
C 0.3975 0.6439 0.2340
H 0.2295 -0.2360 -0.3917
H -2.0326 -0.6890 -0.4995
H -2.8240 2.2213 -0.0662
C -0.3734 0.4620 1.5440
H 2.1237 1.4235 1.3510
H -0.2028 1.3556 2.1503
H -3.3468 1.3340 -1.4808
H -1.3840 2.6162 -2.0388
C -2.5350 0.0959 0.0743
C 1.8890 -0.9014 -2.1896
H -3.5628 -0.2488 0.2176
C 0.1155 -0.7573 2.3378
C 3.4911 -2.1461 -1.0819
C -2.0932 -1.0704 2.2692
C -1.2495 1.7099 -1.4443
C 2.0111 -1.9667 -3.0334

Structure: C(=C/[C@@H]1CCCC[C@H]2COC[C@H]21)/c1ccsc1

22
C7H10N2O3
H 0.8678 0.4925 1.2763
H -0.6331 -1.6697 -1.3602
C 1.1936 -0.5978 -1.2340
H 2.9216 -1.0183 -2.4126
H 2.2667 -2.4284 -1.5360
C -0.0337 -1.1969 -0.5797
N -0.5092 -0.2497 2.6332
N -1.2079 2.1351 0.0951
C -1.2714 1.0008 -0.6952
O 1.4809 0.5700 -1.0809
O -0.6067 2.7320 2.2372
H -1.4968 -0.1813 2.8479
C -0.2140 0.4596 1.4062
H 1.4315 -1.8211 -2.9564
H -0.0219 0.1897 3.4039
C -0.6794 1.9163 1.3534
H -1.4937 3.0436 -0.2329
C 2.0173 -1.5217 -2.0867
C -0.8608 -0.1755 0.1743
O -1.6391 0.9664 -1.8412
H -1.7942 -0.6510 0.4909
H 0.2826 -1.9945 0.0972

Structure: CC(=O)C[C@@H]1C(=O)NC(=O)[C@H]1N

33
C14H9Cl2FN2O4S
C -0.5714 -3.9777 -1.8978
O -2.0273 0.8838 -0.9446
O -0.0565 2.8225 3.3749
Cl 2.0995 3.9222 1.5206
C 0.9566 2.6112 1.2743
C 0.5624 0.9180 -0.4714
C 0.2637 -3.1858 -2.6817
C -0.7391 -1.2346 -1.7268
C 0.1823 -1.8024 -2.6024
O -1.2275 3.4307 1.6538
C -1.5879 -2.0124 -0.9467
C -1.4986 -3.3956 -1.0394
C -0.6113 0.1027 1.6229
H -2.5282 0.0082 2.8267
Cl 1.4503 -1.3578 0.8181
N 2.0506 0.5679 4.1346
H -0.4765 2.8421 -0.3020
H 1.2032 2.9667 -0.8404
F 2.7921 1.2090 1.0207
H -2.1502 -4.0173 -0.4428
C 1.5735 1.2373 1.6530
C -1.6236 0.0440 2.2696
H 1.4622 0.6514 -1.0221
H -0.5042 -5.0542 -1.9632
C 0.6478 0.2292 0.9090
H -2.2974 -1.5331 -0.2889
H 0.9714 -3.6455 -3.3560
H 0.8070 -1.1672 -3.2141
O -0.4096 1.1019 -2.8230
S -0.8002 0.5108 -1.5776
N -0.2364 2.9746 2.1836
C 1.7989 0.9153 3.0624
C 0.5246 2.4342 -0.1834

Structure: C#C[C@@]1(Cl)[C@@H](S(=O)(=O)c2ccccc2)C[C@@](Cl)([N+](=O)[O-])[C@@]1(F)C#N